Calculated conformers of CO[C@H]1C[C@@H]2CC[C@H](NC[C@@H](N)c3cnn[nH]3)C[C@@H]2C1 (gas phase, atoms numbered as in the SMILES, hydrogens last, from a machine-learned potential, ±0.4 kJ/mol)

| conformer | shape | ΔE (kJ/mol) |
| --- | --- | --- |
| 1 | C1-O2-C3-C4 173°; C7-C8-N9-C10 77°; C8-N9-C10-C11 -179°; N9-C10-C11-N12 180°; C10-C11-N12-H37 -170°; C4 on C5 axial; N9 on C8 equatorial; C20 on C19 equatorial | 0.0 |
| 2 | C1-O2-C3-C4 77°; C7-C8-N9-C10 -64°; C8-N9-C10-C11 169°; N9-C10-C11-N12 -58°; C10-C11-N12-H37 -75°; hydrogen bond N17-H···N9 2.13 Å | 8.5 |
| 3 | C1-O2-C3-C4 171°; C7-C8-N9-C10 178°; C8-N9-C10-C11 -166°; N9-C10-C11-N12 60°; C10-C11-N12-H37 58° | 12.9 |
| 4 | C1-O2-C3-C4 72°; C7-C8-N9-C10 158°; C8-N9-C10-C11 176°; N9-C10-C11-N12 172°; C10-C11-N12-H37 61°; hydrogen bond N17-H···N9 2.17 Å | 13.0 |
| 5 | C1-O2-C3-C4 79°; C7-C8-N9-C10 177°; C8-N9-C10-C11 -156°; N9-C10-C11-N12 -176°; C10-C11-N12-H37 -60° | 16.3 |